# Weakest bonds (calculated, isolated molecules, 298.15 K, machine-learned potential, ±0.5 kcal/mol)

molecule,weakest bond,bond dissociation enthalpy (kcal/mol)
NC1CN([N+](=O)[O-])CCO1,N-N,47.5
O=[N+]([O-])N1CCOC(F)C1,N-N,46.9
COCC=CCOOC,O-O,38.3
CC(C)(C)CC(=O)CN[N+](=O)[O-],N-N,50.4
N#CCC=CCOO,O-O,43.8
COCCO[N+](=O)[O-],N-O,40.8
methylperoxybenzene (COOc1ccccc1),O-O,17.6